Computed reaction thermochemistry (isolated molecules, 298.15 K, ±0.5 to 1.1 kcal/mol)

| reaction | ΔH (kcal/mol) | Gibbs energy of reaction (kcal/mol) | log10 K |
| --- | --- | --- | --- |
| CCC(=O)NCF + ClCl ⇌ O=C(CCCl)NCF + Cl | -28.7 | -28.7 | 21.0 |
| CCC(=O)NCF + ClCl ⇌ CC(Cl)C(=O)NCF + Cl | -30.2 | -29.6 | 21.7 |
| CCC(=O)NCF + C ⇌ CCC + O=CNCF | 8.5 | 6.9 | -5.1 |
| CCC(=O)NCF + O ⇌ CCC(=O)O + NCF | -0.4 | -1.7 | 1.3 |
| NCc1ccc2nc(Cc3ccccc3)[nH]c2c1 + ClCl ⇌ NCc1ccc2nc(C(Cl)c3ccccc3)[nH]c2c1 + Cl | -26.6 | -25.8 | 18.9 |
| NCc1ccc2nc(Cc3ccccc3)[nH]c2c1 + C ⇌ Cc1ccccc1 + Cc1nc2ccc(CN)cc2[nH]1 | 3.0 | -0.8 | 0.6 |
| NCc1ccc2nc(Cc3ccccc3)[nH]c2c1 + O[N+](=O)[O-] ⇌ NCc1cc2[nH]c(Cc3ccccc3)nc2cc1[N+](=O)[O-] + O | -29.7 | -27.3 | 20.0 |
| NCc1ccc2nc(Cc3ccccc3)[nH]c2c1 + O[N+](=O)[O-] ⇌ NCc1cc([N+](=O)[O-])c2nc(Cc3ccccc3)[nH]c2c1 + O | -27.2 | -25.5 | 18.7 |
| CS(=O)CC(=O)SCOC(F)(F)F + ClCl ⇌ CS(=O)C(Cl)C(=O)SCOC(F)(F)F + Cl | -24.6 | -23.6 | 17.3 |
| CS(=O)CC(=O)SCOC(F)(F)F + OO ⇌ CS(=O)CC(=O)S(=O)COC(F)(F)F + O | -39.5 | -38.2 | 28.0 |
| CS(=O)CC(=O)SCOC(F)(F)F + C ⇌ CCS(C)=O + O=CSCOC(F)(F)F | 6.9 | 4.3 | -3.2 |
| CS(=O)CC(=O)SCOC(F)(F)F + ClCl ⇌ O=C(CS(=O)CCl)SCOC(F)(F)F + Cl | -25.2 | -24.2 | 17.8 |
| CC(=O)N=CCc1ccccc1 + ClCl ⇌ CC(=O)N=CCc1ccccc1Cl + Cl | -29.2 | -28.3 | 20.8 |
| CC(=O)N=CCc1ccccc1 + ClCl ⇌ CC(=O)N=CC(Cl)c1ccccc1 + Cl | -27.3 | -26.7 | 19.6 |
| CC(=O)N=CCc1ccccc1 + O[N+](=O)[O-] ⇌ CC(=O)N=CCc1ccc([N+](=O)[O-])cc1 + O | -30.0 | -28.3 | 20.8 |
| CC(=O)N=CCc1ccccc1 + [H][H] ⇌ CC(=O)NCCc1ccccc1 | -33.8 | -25.1 | 18.4 |
| C=Cc1cc(C(C)C)no1 + [H][H] ⇌ CCc1cc(C(C)C)no1 | -28.6 | -20.2 | 14.8 |
| C=Cc1cc(C(C)C)no1 + O[N+](=O)[O-] ⇌ C=Cc1onc(C(C)C)c1[N+](=O)[O-] + O | -25.6 | -23.7 | 17.4 |
| C=Cc1cc(C(C)C)no1 + BrBr ⇌ CC(C)c1cc(C(Br)CBr)on1 | -23.6 | -12.2 | 9.0 |
| C=Cc1cc(C(C)C)no1 + O ⇌ CC(C)c1cc(C(C)O)on1 | -8.7 | 2.4 | -1.8 |
| FC(F)c1cscn1 + ClCl ⇌ FC(F)(Cl)c1cscn1 + Cl | -28.9 | -27.9 | 20.5 |
| FC(F)c1cscn1 + O[N+](=O)[O-] ⇌ O=[N+]([O-])c1scnc1C(F)F + O | -19.3 | -17.9 | 13.1 |
| FC(F)c1cscn1 + ClCl ⇌ FC(F)c1ncsc1Cl + Cl | -22.7 | -22.1 | 16.2 |
| FC(F)c1cscn1 + C ⇌ Cc1cscn1 + FCF | 3.3 | 1.6 | -1.2 |
| CN=C(CC(=O)O)C(=O)OC + O ⇌ CN=C(CC(=O)O)C(=O)O + CO | 1.5 | 0.4 | -0.3 |
| CN=C(CC(=O)O)C(=O)OC + CN ⇌ CN=C(CC(=O)NC)C(=O)OC + O | -6.7 | -6.1 | 4.5 |
| CN=C(CC(=O)O)C(=O)OC + CO ⇌ CN=C(CC(=O)OC)C(=O)OC + O | -4.7 | -3.6 | 2.6 |
| CN=C(CC(=O)O)C(=O)OC + ClCl ⇌ CN=C(CC(=O)O)C(=O)OCCl + Cl | -27.7 | -27.0 | 19.8 |
| NCc1ccc(C(N)=O)c(C(N)=O)c1 + O ⇌ N + NCc1ccc(C(N)=O)c(C(=O)O)c1 | 2.6 | 3.1 | -2.2 |
| NCc1ccc(C(N)=O)c(C(N)=O)c1 + O ⇌ N + NCc1ccc(C(=O)O)c(C(N)=O)c1 | 2.4 | 2.9 | -2.2 |
| NCc1ccc(C(N)=O)c(C(N)=O)c1 + C ⇌ Cc1ccc(CN)cc1C(N)=O + NC=O | 8.4 | 5.5 | -4.0 |
| NCc1ccc(C(N)=O)c(C(N)=O)c1 + O[N+](=O)[O-] ⇌ NCc1ccc(C(N)=O)c(C(N)=O)c1[N+](=O)[O-] + O | -24.0 | -22.1 | 16.2 |
| C=NOC(=O)CC + [H][H] ⇌ CCC(=O)ONC | -21.9 | -13.7 | 10.0 |
| C=NOC(=O)CC + ClCl ⇌ C=NOC(=O)CCCl + Cl | -27.6 | -27.2 | 20.0 |
| C=NOC(=O)CC + ClCl ⇌ C=NOC(=O)C(C)Cl + Cl | -26.0 | -25.7 | 18.9 |
| C=NOC(=O)CC + C ⇌ C=NOC(C)=O + CC | 2.7 | 1.9 | -1.4 |
| CC(C)(C)C(N)(O)Cc1ccncc1 ⇌ CC(C)(C)C(N)=Cc1ccncc1 + O | 9.3 | -2.6 | 1.9 |
| CC(C)(C)C(N)(O)Cc1ccncc1 + ClCl ⇌ CC(C)(CCl)C(N)(O)Cc1ccncc1 + Cl | -27.7 | -27.1 | 19.8 |
| CC(C)(C)C(N)(O)Cc1ccncc1 + O[N+](=O)[O-] ⇌ CC(C)(C)C(N)(O)Cc1ccnc([N+](=O)[O-])c1 + O | -28.4 | -27.1 | 19.9 |
| CC(C)(C)C(N)(O)Cc1ccncc1 + ClCl ⇌ CC(C)(C)C(N)(O)C(Cl)c1ccncc1 + Cl | -26.1 | -24.8 | 18.2 |
| CSc1cc(OC(C)=O)c(SC)o1 + OO ⇌ CSc1oc(S(C)=O)cc1OC(C)=O + O | -47.2 | -45.5 | 33.4 |
| CSc1cc(OC(C)=O)c(SC)o1 + ClCl ⇌ CSc1cc(OC(C)=O)c(SCCl)o1 + Cl | -26.3 | -25.1 | 18.4 |
| CSc1cc(OC(C)=O)c(SC)o1 + O[N+](=O)[O-] ⇌ CSc1oc(SC)c([N+](=O)[O-])c1OC(C)=O + O | -27.1 | -24.7 | 18.1 |
| CSc1cc(OC(C)=O)c(SC)o1 + ClCl ⇌ CSc1oc(SC)c(OC(C)=O)c1Cl + Cl | -27.1 | -26.1 | 19.2 |
| C1NC2CSCC12 + OO ⇌ O=S1CC2CNC2C1 + O | -50.9 | -49.5 | 36.3 |
| C1NC2CSCC12 + ClCl ⇌ ClC1SCC2NCC21 + Cl | -30.0 | -29.4 | 21.6 |
| C1NC2CSCC12 + ClCl ⇌ ClC1NC2CSCC12 + Cl | -34.2 | -33.7 | 24.7 |